**Dissociation curves (calculated, gas phase, molecules kept rigid in the shapes that they have in contact, zero with the same shapes far apart, from a machine-learned potential, ±0.1 kcal/mol)**

ammonium ([NH4+]) and hydrogen fluoride (F), H···F

distance (Å): interaction energy (kcal/mol)
- 1.36: -5.3
- 1.56: -11.1
- 1.76: -12.3
- 1.96: -11.7
- 2.16: -10.6
- 2.46: -8.8
- 2.76: -7.3
- 3.26: -5.5
- 3.76: -4.4
- 4.76: -2.9
- 5.76: -2.1
- 7.76: -1.3

O=CC[SiH2]O and hydrogen sulfide (S), H···S

- 1.99: -3.8
- 2.19: -6.3
- 2.39: -6.8
- 2.59: -6.5
- 2.79: -5.8
- 3.09: -4.6
- 3.39: -3.5
- 3.89: -2.1
- 4.39: -1.3
- 5.39: -0.5
- 6.39: -0.2
- 8.39: -0.1

methanol (CO) and neopentane (CC(C)(C)C), O···C

- 3.19: -1.2
- 3.39: -2.0
- 3.59: -2.2
- 3.79: -2.0
- 3.99: -1.8
- 4.29: -1.4
- 4.59: -1.1
- 5.09: -0.6
- 5.59: -0.4
- 6.59: -0.2
- 7.59: -0.1
- 9.59: 0.0

hydrazine (NN) and fluorine (FF), N···F

- 2.11: -0.2
- 2.31: -2.0
- 2.51: -2.4
- 2.71: -2.2
- 2.91: -1.8
- 3.21: -1.3
- 3.51: -0.9
- 4.01: -0.5
- 4.51: -0.2
- 5.51: -0.1
- 6.51: 0.0
- 8.51: 0.0

O=C(O)/C=C/P and dimethylamine (CNC), H···N

- 1.29: -4.3
- 1.49: -13.0
- 1.69: -14.8
- 1.89: -13.8
- 2.09: -11.8
- 2.39: -8.7
- 2.69: -6.2
- 3.19: -3.5
- 3.69: -2.0
- 4.69: -0.7
- 5.69: -0.3
- 7.69: -0.1

COCN=C=N and hydrogen chloride (Cl), O···Cl

- 2.69: -3.0
- 2.89: -7.0
- 3.09: -7.8
- 3.29: -7.4
- 3.49: -6.4
- 3.79: -4.9
- 4.09: -3.7
- 4.59: -2.2
- 5.09: -1.3
- 6.09: -0.4
- 7.09: 0.0
- 9.09: 0.1